# Computed bonds broken and formed (gas phase, 298.15 K, bond dissociation enthalpies in kcal/mol, ±0.5 kcal/mol)

FC(F)C1CN=NN1 + hydrogen chloride (Cl) -> FC(F)C1(Cl)CN=NN1 + hydrogen ([H][H]); broken C-H in FC(F)C1CN=NN1 92.1, Cl-H in hydrogen chloride (Cl) 103.0; formed C-Cl in FC(F)C1(Cl)CN=NN1 76.2, H-H in hydrogen ([H][H]) 104.1; ΔH 195.1 - 180.3 = 14.8 kcal/mol